Computed positions (Å), relaxed positions (Å), forces (eV/Å, ±0.009) and work on the way back, half of force times distance (eV), distorted molecules. Atoms in the order of the SMILES, hydrogens last

COCCC(=O)O/N=C\SC

22
positions, relaxed positions, forces, work
C -0.43 -3.22 -2.66 -0.45 -3.15 -2.61 -1.77 3.39 0.51 0.15
O -0.64 -2.18 -1.60 -0.62 -2.24 -1.55 1.26 -3.54 -0.95 0.10
C -1.76 -1.41 -1.81 -1.70 -1.37 -1.78 0.05 0.97 0.02 0.02
C -1.62 -0.40 -0.71 -1.66 -0.31 -0.70 -1.69 3.35 -0.80 0.18
C -0.45 0.61 -0.90 -0.48 0.61 -0.90 0.72 -0.11 -2.26 -0.01
O -0.02 0.99 -1.99 -0.05 0.97 -1.95 -1.01 -0.81 2.85 0.08
O 0.02 1.03 0.34 0.01 0.98 0.32 -1.89 -1.88 -0.36 0.06
N 1.04 1.90 0.27 1.06 1.92 0.22 1.29 1.47 -2.51 0.09
C 1.55 2.15 1.39 1.50 2.15 1.40 -1.38 -0.99 1.62 0.04
S 0.91 1.44 2.85 0.92 1.44 2.88 0.14 0.14 0.67 0.01
C 2.00 2.28 4.04 2.04 2.28 4.02 2.92 2.61 -5.88 0.12
H -0.35 -2.60 -3.55 -0.24 -2.62 -3.55 0.57 -0.51 -0.26 0.04
H -1.31 -3.84 -2.81 -1.34 -3.77 -2.75 -0.17 -0.30 0.47 0.01
H 0.42 -3.76 -2.40 0.39 -3.79 -2.36 1.14 -0.69 0.22 0.00
H -2.72 -1.97 -1.77 -2.65 -1.92 -1.73 0.48 0.22 0.10 0.02
H -1.66 -0.90 -2.78 -1.61 -0.90 -2.76 -0.35 0.03 -0.14 -0.01
H -1.63 -0.81 0.27 -1.61 -0.77 0.28 0.10 -0.41 0.71 0.00
H -2.53 0.33 -0.79 -2.56 0.31 -0.75 1.17 -1.14 0.37 0.00
H 2.28 2.88 1.45 2.31 2.87 1.46 1.31 0.98 -0.03 0.01
H 3.10 2.04 3.72 3.07 2.02 3.82 -2.07 0.44 1.04 0.08
H 1.87 3.41 3.99 1.90 3.36 3.98 0.09 -1.48 0.08 0.04
H 1.78 1.96 4.94 1.77 1.93 5.02 -0.92 -1.75 4.53 0.21

Sum of the work: 1.23 eV. Energy above the relaxed shape: 1.23 eV

CO/C(Cc1cccs1)=N\CC(F)F

25
positions, relaxed positions, forces, work
C -0.22 1.56 -2.01 -0.22 1.56 -2.01 0.04 0.05 -0.05 0.00
O -0.88 0.43 -1.45 -0.88 0.43 -1.45 0.42 -0.07 0.11 0.00
C -0.15 -0.56 -0.88 -0.15 -0.56 -0.88 0.88 -0.90 0.29 0.00
C 1.39 -0.55 -0.77 1.34 -0.43 -0.79 -3.09 8.85 -2.32 0.63
C 1.74 0.54 0.29 1.74 0.54 0.29 0.11 -1.15 -0.33 0.00
C 1.12 0.75 1.49 1.12 0.75 1.49 -0.01 0.02 0.00 0.00
C 1.77 1.73 2.29 1.77 1.73 2.29 -0.04 0.05 0.02 0.00
C 2.88 2.24 1.68 2.88 2.24 1.68 -0.01 -0.01 -0.04 0.00
S 3.13 1.54 0.13 3.13 1.54 0.13 0.00 -0.08 -0.01 0.00
N -0.72 -1.57 -0.37 -0.72 -1.57 -0.37 -0.31 -0.04 0.01 0.00
C -2.17 -1.61 -0.40 -2.17 -1.61 -0.40 -0.05 -0.04 0.01 0.00
C -2.64 -2.67 0.55 -2.64 -2.67 0.55 -0.02 0.03 0.01 0.00
F -3.98 -2.84 0.43 -3.98 -2.84 0.43 0.00 -0.01 0.00 0.00
F -2.41 -2.27 1.83 -2.41 -2.27 1.83 0.00 0.00 0.00 0.00
H -1.01 2.22 -2.35 -1.01 2.22 -2.35 0.01 -0.01 0.00 0.00
H 0.40 1.28 -2.86 0.40 1.28 -2.86 0.00 -0.01 0.01 0.00
H 0.38 2.08 -1.26 0.38 2.08 -1.26 0.01 -0.01 0.01 0.00
H 1.76 -0.11 -1.75 1.76 -0.11 -1.75 -0.06 -0.97 1.00 0.00
H 1.73 -1.42 -0.57 1.73 -1.42 -0.57 2.13 -5.68 1.27 0.00
H 0.22 0.22 1.79 0.22 0.22 1.79 0.01 -0.04 0.02 0.00
H 1.44 2.04 3.26 1.44 2.04 3.26 0.00 0.00 -0.03 0.00
H 3.56 2.99 2.05 3.56 2.99 2.05 0.00 0.04 0.00 0.00
H -2.52 -1.87 -1.40 -2.52 -1.87 -1.40 0.01 0.00 0.01 0.00
H -2.63 -0.66 -0.12 -2.63 -0.66 -0.12 -0.02 0.00 0.01 0.00
H -2.15 -3.63 0.41 -2.15 -3.63 0.41 0.00 -0.01 0.00 0.00

Sum of the work: 0.63 eV. Energy above the relaxed shape: 0.57 eV

C=C/C=C\OC[S@@](C)=O

19
positions, relaxed positions, forces, work
C -2.73 2.06 1.58 -2.69 2.08 1.46 4.33 1.37 -9.95 0.70
C -1.93 1.17 0.83 -1.93 1.17 0.83 -1.63 1.05 2.27 0.00
C -1.37 1.39 -0.49 -1.37 1.39 -0.49 -0.38 0.41 0.38 0.00
C -0.61 0.50 -1.14 -0.61 0.50 -1.14 0.05 -0.17 0.04 0.00
O -0.34 -0.73 -0.61 -0.34 -0.73 -0.61 -0.03 0.08 -0.02 0.00
C 0.70 -1.43 -1.23 0.70 -1.43 -1.23 0.03 -0.02 -0.01 0.00
S 2.35 -0.77 -0.78 2.35 -0.77 -0.78 0.01 -0.01 0.01 0.00
C 2.20 -1.15 0.97 2.20 -1.15 0.97 0.00 0.00 -0.01 0.00
O 3.31 -1.74 -1.36 3.31 -1.74 -1.36 -0.01 0.00 0.00 0.00
H -2.92 3.04 1.01 -2.92 3.04 1.01 -0.07 -1.32 1.40 0.00
H -3.09 1.89 2.45 -3.09 1.89 2.45 -2.42 -1.27 6.03 0.00
H -1.72 0.23 1.31 -1.72 0.23 1.31 0.13 -0.15 -0.13 0.00
H -1.56 2.33 -0.99 -1.56 2.33 -0.99 0.01 -0.01 -0.02 0.00
H -0.19 0.69 -2.12 -0.19 0.69 -2.12 -0.01 0.01 0.00 0.00
H 0.67 -2.47 -0.91 0.67 -2.47 -0.91 0.00 0.01 0.00 0.00
H 0.65 -1.37 -2.32 0.65 -1.37 -2.32 0.00 0.00 -0.01 0.00
H 1.35 -0.61 1.38 1.35 -0.61 1.38 -0.01 0.00 0.01 0.00
H 2.08 -2.22 1.09 2.08 -2.22 1.09 0.00 0.00 0.00 0.00
H 3.12 -0.81 1.45 3.12 -0.81 1.45 0.00 0.00 0.00 0.00

Sum of the work: 0.70 eV. Energy above the relaxed shape: 0.66 eV

COC(=O)[C@@H](C=O)CCC#N

20
positions, relaxed positions, forces, work
C 0.71 1.09 -2.90 0.71 1.09 -2.90 -0.48 0.16 -1.29 0.00
O 0.02 0.22 -2.02 0.03 0.21 -1.99 -0.11 -0.17 1.79 0.03
C 0.46 0.26 -0.72 0.49 0.25 -0.74 2.91 2.03 -1.15 0.04
O 1.43 0.98 -0.37 1.39 0.95 -0.37 -3.03 -2.10 -0.69 0.09
C -0.27 -0.73 0.12 -0.26 -0.73 0.15 -0.48 -0.21 0.79 0.01
C -0.06 -2.15 -0.44 -0.04 -2.14 -0.39 1.05 -1.74 2.63 0.07
O 0.34 -3.10 0.26 0.36 -3.05 0.30 -0.93 2.35 -1.50 0.02
C 0.08 -0.62 1.58 0.12 -0.62 1.61 1.49 -0.19 0.77 0.04
C -0.28 0.73 2.23 -0.28 0.73 2.23 -1.61 -0.67 -0.20 0.00
C -1.74 1.00 2.09 -1.71 0.98 2.09 10.67 -1.44 1.35 0.17
N -2.81 1.13 1.95 -2.85 1.15 1.93 -9.95 1.28 -1.34 0.23
H 1.76 0.81 -2.91 1.77 0.86 -2.93 0.10 0.22 -0.11 0.01
H 0.23 0.92 -3.89 0.25 0.91 -3.87 0.62 0.24 0.96 0.01
H 0.58 2.14 -2.60 0.57 2.12 -2.59 0.14 -0.37 -0.03 0.00
H -1.34 -0.51 0.03 -1.33 -0.52 -0.01 -0.06 -0.09 -0.39 0.01
H -0.30 -2.29 -1.46 -0.28 -2.28 -1.45 -0.23 -0.13 -1.13 -0.01
H -0.38 -1.44 2.16 -0.36 -1.43 2.15 0.12 0.21 -0.34 0.00
H 1.19 -0.73 1.68 1.19 -0.74 1.72 -0.96 -0.03 0.05 0.00
H 0.25 1.52 1.76 0.27 1.54 1.77 0.56 0.82 -0.50 0.01
H -0.05 0.75 3.28 -0.04 0.73 3.29 0.20 -0.18 0.31 0.00

Sum of the work: 0.75 eV. Energy above the relaxed shape: 0.69 eV

CC(C)(C)[C@@H](C#N)CC1CC1

28
positions, relaxed positions, forces, work
C 1.40 1.31 2.12 1.35 1.32 2.08 -2.93 2.33 -2.45 0.13
C 1.11 0.97 0.62 1.09 0.98 0.61 -0.03 0.23 0.95 0.00
C 1.01 2.26 -0.18 0.99 2.27 -0.20 -0.35 0.57 -0.13 0.01
C 2.25 0.12 0.10 2.25 0.13 0.09 -0.69 0.23 -0.50 0.00
C -0.22 0.18 0.53 -0.23 0.16 0.51 0.09 -0.32 -0.22 0.00
C -1.34 0.93 1.10 -1.34 0.92 1.09 1.18 -0.68 -0.40 0.01
N -2.20 1.54 1.55 -2.23 1.53 1.52 -1.16 0.77 0.53 0.01
C -0.62 -0.28 -0.89 -0.62 -0.31 -0.89 0.44 -2.19 -0.05 0.03
C -1.83 -1.24 -0.90 -1.83 -1.21 -0.88 0.21 1.90 1.41 0.04
C -1.63 -2.67 -0.47 -1.64 -2.66 -0.53 -1.32 1.51 -2.35 0.08
C -2.00 -2.24 -1.94 -1.98 -2.25 -1.94 0.80 -1.07 -0.52 0.01
H 2.27 1.90 2.17 2.28 1.87 2.17 1.00 0.44 0.29 0.00
H 1.44 0.45 2.67 1.43 0.41 2.68 0.34 -2.08 1.54 0.05
H 0.52 1.94 2.47 0.55 1.93 2.49 1.18 -0.71 -0.07 0.02
H 1.91 2.86 -0.08 1.91 2.85 -0.08 0.06 -0.04 0.05 0.00
H 0.16 2.88 0.15 0.16 2.89 0.15 0.30 -0.25 0.05 0.00
H 0.85 2.07 -1.24 0.86 2.08 -1.26 0.08 -0.10 -0.07 0.00
H 2.17 -0.02 -0.97 2.17 -0.05 -0.98 -0.01 -0.24 -0.27 0.00
H 3.17 0.64 0.26 3.19 0.66 0.27 0.86 0.40 0.27 0.01
H 2.30 -0.83 0.59 2.29 -0.83 0.61 0.03 -0.54 0.24 0.00
H -0.08 -0.71 1.14 -0.10 -0.73 1.14 -0.20 0.01 -0.08 0.00
H -0.79 0.54 -1.55 -0.80 0.56 -1.53 -0.21 0.74 -0.34 0.01
H 0.23 -0.86 -1.32 0.22 -0.86 -1.32 -0.50 0.49 0.33 0.00
H -2.73 -0.72 -0.55 -2.74 -0.74 -0.52 0.16 -0.41 -0.04 0.00
H -0.65 -2.99 -0.36 -0.64 -3.00 -0.34 1.46 -0.61 0.41 0.01
H -2.41 -3.17 0.02 -2.41 -3.15 0.05 -0.52 -0.46 0.75 0.01
H -1.21 -2.33 -2.69 -1.20 -2.32 -2.68 -0.23 -0.02 0.40 0.00
H -2.97 -2.49 -2.33 -2.98 -2.46 -2.30 -0.06 0.08 0.26 0.01

Sum of the work: 0.46 eV. Energy above the relaxed shape: 0.47 eV